Bonds broken and formed (computed, gas phase, 298.15 K, bond dissociation enthalpies in kcal/mol, ±0.4 kcal/mol)

BrCCC(Br)Br + hydrogen bromide, Br → bromine, BrBr + CCC(Br)Br
Broken: Br-C in BrCCC(Br)Br 71.4, Br-H in hydrogen bromide, Br 87.2
Formed: Br-Br in bromine, BrBr 46.0, C-H in CCC(Br)Br 102.1
ΔH = 158.6 - 148.1 = 10.5 kcal/mol